**Isomers (computed, isolated molecules, 298.15 K)**

**C10H19N7 (±3 kJ/mol)**

isomer,relative enthalpy (kJ/mol)
C1CC[C@@]2(CNc3nnn[nH]3)CNCN[C@@H]2C1,0.0
C[C@@H]1CCCC[C@@H]1/N=N/[C@@H](N)Nc1c[nH]nn1,72.4
NN[C@H]1NC[C@H](CCCc2cnnnc2)CN1,190.1

**C10H14F3N3OS (±1.2 kJ/mol)**

isomer,relative enthalpy (kJ/mol)
C[C@@]1(Oc2cnsc2)CN[C@H](N)[C@H]1CC(F)(F)F,0.0
C[C@@]1(Oc2cnsc2)CN[C@H](N)[C@@H]1CC(F)(F)F,0.0
C[C@@]1(Oc2cnsc2)CN[C@@H](N)[C@@H]1CC(F)(F)F,1.3
C[C@@]1(Oc2cnsc2)CN[C@@H](N)[C@H]1CC(F)(F)F,4.6